## Computed tautomeric equilibria (isolated molecules, 298.15 K, ±0.5 kcal/mol)

tautomer A: tautomer B | ΔH (A to B) (kcal/mol) | ΔG (A to B) (kcal/mol) | B at equilibrium (%)
Cc1ccc(CC(O)=CC(O)c2cccs2)cc1: Cc1ccc(CC(=O)CC(O)c2cccs2)cc1 | -10.0 | -10.1 | >99
Cc1ccc(C=C(O)CC(O)c2cccs2)cc1: Cc1ccc(CC(=O)CC(O)c2cccs2)cc1 | -8.1 | -8.2 | >99
N#CC(O)C=C(O)CCl: N#CC(O)CC(=O)CCl | -10.9 | -10.7 | >99
N#CC(O)CC(O)=CCl: N#CC(O)CC(=O)CCl | -6.5 | -6.9 | >99
N#CCC(O)=CC(O)Cl: N#CCC(=O)CC(O)Cl | -8.2 | -8.2 | >99
N#CC=C(O)CC(O)Cl: N#CCC(=O)CC(O)Cl | -4.0 | -4.3 | >99
N#CCC(O)C=C(O)CC(F)F: N#CCC(O)CC(=O)CC(F)F | -8.9 | -9.0 | >99
N#CCC(O)CC(O)=CC(F)F: N#CCC(O)CC(=O)CC(F)F | -10.9 | -11.5 | >99